Conformers, calculated (gas phase, atoms numbered as in the SMILES, hydrogens last, machine-learned potential, ±0.1 kcal/mol)

COC(=O)[C@@H]1C[C@@H](NC(C)=O)C(=O)O1

conformer: shape | relative energy (kcal/mol)
1: C1-O2-C3-O4 -2°; O2-C3-C5-C6 -92°; C6-C7-N8-C9 -73°; C7-N8-C9-C10 -171° | 0.00
2: C1-O2-C3-O4 0°; O2-C3-C5-C6 84°; C6-C7-N8-C9 -75°; C7-N8-C9-C10 -173° | 0.56
3: C1-O2-C3-O4 0°; O2-C3-C5-C6 84°; C6-C7-N8-C9 -74°; C7-N8-C9-C10 -170° | 0.57
4: C1-O2-C3-O4 -1°; O2-C3-C5-C6 -102°; C6-C7-N8-C9 67°; C7-N8-C9-C10 170° | 1.68
5: C1-O2-C3-O4 -2°; O2-C3-C5-C6 75°; C6-C7-N8-C9 68°; C7-N8-C9-C10 169° | 2.23

COC[Si](C)(C)[C@@H]1NCN[C@@H]2[C@@H]1C[C@@]2(Br)N(O)C#CCl

1: C1-O2-C3-Si4 179°; O2-C3-Si4-C5 -72°; C3-Si4-C7-N8 -68°; C13-C14-N16-O17 168°; C14-N16-O17-H41 59°; hydrogen bond N8-H···O2 2.27 Å | 0.00
2: C1-O2-C3-Si4 -178°; O2-C3-Si4-C5 179°; C3-Si4-C7-N8 -170°; C13-C14-N16-O17 168°; C14-N16-O17-H41 59° | 0.14
3: C1-O2-C3-Si4 -174°; O2-C3-Si4-C5 -49°; C3-Si4-C7-N8 59°; C13-C14-N16-O17 -67°; C14-N16-O17-H41 114° | 1.19
4: C1-O2-C3-Si4 177°; O2-C3-Si4-C5 -173°; C3-Si4-C7-N8 67°; C13-C14-N16-O17 45°; C14-N16-O17-H41 -123°; hydrogen bond N8-H···O2 2.25 Å | 2.12

COC[Si](C)(C)[C@@H]1NCN[C@@H]2[C@@H]1C[C@]2(Br)N(O)C#CCl

1: C1-O2-C3-Si4 179°; O2-C3-Si4-C5 -173°; C3-Si4-C7-N8 66°; C13-C14-N16-O17 -161°; C14-N16-O17-H41 71°; hydrogen bond N8-H···O2 2.25 Å; hydrogen bond O17-H···N10 2.00 Å | 0.00
2: C1-O2-C3-Si4 178°; O2-C3-Si4-C5 -60°; C3-Si4-C7-N8 60°; C13-C14-N16-O17 -161°; C14-N16-O17-H41 71°; hydrogen bond O17-H···N10 2.02 Å | 1.34
3: C1-O2-C3-Si4 178°; O2-C3-Si4-C5 65°; C3-Si4-C7-N8 66°; C13-C14-N16-O17 66°; C14-N16-O17-H41 -127°; hydrogen bond N8-H···O2 2.25 Å | 5.32
4: C1-O2-C3-Si4 100°; O2-C3-Si4-C5 64°; C3-Si4-C7-N8 -172°; C13-C14-N16-O17 -161°; C14-N16-O17-H41 72°; hydrogen bond O17-H···N10 2.03 Å | 5.96
5: C1-O2-C3-Si4 -179°; O2-C3-Si4-C5 -171°; C3-Si4-C7-N8 60°; C13-C14-N16-O17 -154°; C14-N16-O17-H41 58°; hydrogen bond O17-H···N10 1.93 Å | 6.23

COC[Si](C)(C)[C@@H]1NCN[C@@H]2[C@H]1C[C@@]2(Br)N(O)C#CCl

1: C1-O2-C3-Si4 -180°; O2-C3-Si4-C5 -165°; C3-Si4-C7-N8 71°; C13-C14-N16-O17 -68°; C14-N16-O17-H41 121°; hydrogen bond N8-H···O2 2.30 Å | 0.00
2: C1-O2-C3-Si4 -178°; O2-C3-Si4-C5 63°; C3-Si4-C7-N8 174°; C13-C14-N16-O17 168°; C14-N16-O17-H41 -125° | 0.63
3: C1-O2-C3-Si4 -178°; O2-C3-Si4-C5 -59°; C3-Si4-C7-N8 -62°; C13-C14-N16-O17 161°; C14-N16-O17-H41 104° | 2.30
4: C1-O2-C3-Si4 -179°; O2-C3-Si4-C5 171°; C3-Si4-C7-N8 169°; C13-C14-N16-O17 -68°; C14-N16-O17-H41 123° | 2.45
5: C1-O2-C3-Si4 -179°; O2-C3-Si4-C5 -170°; C3-Si4-C7-N8 70°; C13-C14-N16-O17 171°; C14-N16-O17-H41 -113°; hydrogen bond N8-H···O2 2.24 Å | 2.59

COC[Si](C)(C)[C@@H]1NCN[C@@H]2[C@H]1C[C@]2(Br)N(O)C#CCl

1: C1-O2-C3-Si4 179°; O2-C3-Si4-C5 -57°; C3-Si4-C7-N8 -152°; C13-C14-N16-O17 59°; C14-N16-O17-H41 64° | 0.00
2: C1-O2-C3-Si4 -175°; O2-C3-Si4-C5 -167°; C3-Si4-C7-N8 -29°; C13-C14-N16-O17 -36°; C14-N16-O17-H41 -54°; Si4 on C7 axial; C14 on C11 axial; C13 on C12 axial; hydrogen bond O17-H···N10 1.95 Å | 0.37
3: C1-O2-C3-Si4 178°; O2-C3-Si4-C5 -65°; C3-Si4-C7-N8 -53°; C13-C14-N16-O17 63°; C14-N16-O17-H41 62°; Si4 on C7 axial; C14 on C11 axial; C13 on C12 axial; hydrogen bond N8-H···O2 2.25 Å | 1.12
4: C1-O2-C3-Si4 178°; O2-C3-Si4-C5 173°; C3-Si4-C7-N8 -65°; C13-C14-N16-O17 -43°; C14-N16-O17-H41 -56°; hydrogen bond N8-H···O2 2.19 Å; hydrogen bond O17-H···N10 1.89 Å | 1.33
5: C1-O2-C3-Si4 -84°; O2-C3-Si4-C5 -46°; C3-Si4-C7-N8 -78°; C13-C14-N16-O17 59°; C14-N16-O17-H41 64° | 2.15

N#C[C@@](N)(CC1CCC1)OC(F)(F)F

1: C2-C3-N4-H15 -59°; C2-C3-C5-C6 61°; C3-C5-C6-C7 -178°; C2-C3-O10-C11 42°; C3-O10-C11-F12 159° | 0.00
2: C2-C3-N4-H15 178°; C2-C3-C5-C6 -62°; C3-C5-C6-C7 76°; C2-C3-O10-C11 44°; C3-O10-C11-F12 -83° | 0.23
3: C2-C3-N4-H15 177°; C2-C3-C5-C6 -61°; C3-C5-C6-C7 -79°; C2-C3-O10-C11 -33°; C3-O10-C11-F12 -164° | 1.51
4: C2-C3-N4-H15 -58°; C2-C3-C5-C6 -178°; C3-C5-C6-C7 179°; C2-C3-O10-C11 44°; C3-O10-C11-F12 38° | 2.36
5: C2-C3-N4-H15 -179°; C2-C3-C5-C6 -62°; C3-C5-C6-C7 -89°; C2-C3-O10-C11 -75°; C3-O10-C11-F12 -79° | 2.44